## Acidities, computed (gas phase, 298.15 K, machine-learned potential, ±0.5 kcal/mol)

### O=C1CCCC1Cc1ccccc1

ion formed: atom, deprotonation enthalpy (kcal/mol)
O=C1CCC[C-]1Cc1ccccc1: C, 360.3
O=C1[CH-]CCC1Cc1ccccc1: C, 361.6

### O=C1CCCC1Cl

O=C1CCC[C-]1Cl: C, 356.8
O=C1[CH-]CCC1Cl: C, 357.1